Computed acidities of CSCNCS(C)(=O)=O (isolated molecules, 298.15 K, ±0.5 kcal/mol)

| ion formed | atom | deprotonation enthalpy (kcal/mol) |
| --- | --- | --- |
| [CH2-]S(=O)(=O)CNCSC | C | 360.4 |
| CSCN[CH-]S(C)(=O)=O | C | 364.5 |